## Geometry and vibrations of CNC[C@@](CBr)(OC(F)(F)F)c1nncs1, C7H9BrF3N3OS (computed, gas phase, Å, at the energy minimum)

Harmonic vibrations (cm^-1): 37, 45, 53, 59, 72, 80, 122, 140, 172, 203, 213, 234, 274, 302, 308, 330, 351, 442, 466, 496, 575, 610, 620, 636, 655, 700, 718, 744, 776, 816, 832, 853, 897, 913, 939, 979, 1018, 1047, 1070, 1136, 1149, 1187, 1193, 1209, 1226, 1246, 1255, 1285, 1293, 1307, 1330, 1408, 1444, 1457, 1467, 1497, 1503, 1506, 1510, 1529, 2986, 3017, 3084, 3110, 3112, 3131, 3197, 3246, 3546
Zero-point energy: 109.2 kcal/mol
Entropy at 298.15 K (vibrations below 60 cm^-1 counted as 60): 547.4 J/(mol K)
Rotational constants (GHz): 0.428, 0.337, 0.236

25
C7H9BrF3N3OS
C 0.0868 0.2405 0.5227
N -2.0096 -0.5797 -0.4595
F 1.1374 -2.7371 2.0801
F -0.1278 -2.7894 0.3469
H -1.7087 0.7655 1.5679
Br -0.9793 2.9054 0.5618
H -0.0650 -0.8530 -1.3271
F 1.8212 -1.9058 0.2134
H -0.2057 1.3666 2.3409
C -0.7251 1.1879 1.4047
N 1.8099 1.1351 -1.0006
H -3.8052 -1.0405 -1.4177
O 0.2535 -0.8814 1.4411
C -0.6616 -0.1360 -0.7525
S 2.6013 1.1961 1.4210
C 0.7674 -2.0484 1.0146
H -2.9406 0.3450 -2.0804
H -2.3828 -1.2940 -2.4462
C 1.4371 0.8252 0.2032
H -1.9754 -1.4937 -0.0292
C -2.8195 -0.6559 -1.6688
N 3.0582 1.6946 -1.0404
H -0.7149 0.7697 -1.3549
C 3.5831 1.7866 0.1440
H 4.5653 2.1967 0.3148